**Bonds broken and formed (calculated, gas phase, 298.15 K, bond dissociation enthalpies in kJ/mol, ±2 kJ/mol)**

FC(F)(F)c1ccc(N2CC2)cc1 + C -> Cc1ccc(C(F)(F)F)cc1 + C1CN1: ΔH 12 kJ/mol
  broken: C-N in FC(F)(F)c1ccc(N2CC2)cc1 401, C-H in C 438
  formed: C-C in Cc1ccc(C(F)(F)F)cc1 435, N-H in C1CN1 392

FCC1CN1Br + ClCl -> Cl + FC(Cl)C1CN1Br: ΔH -128 kJ/mol
  broken: H-C in FCC1CN1Br 407, Cl-Cl in ClCl 242
  formed: H-Cl in Cl 431, C-Cl in FC(Cl)C1CN1Br 346

FCN1CC1 + S -> SN1CC1 + CF: ΔH 76 kJ/mol
  broken: N-C in FCN1CC1 358, S-H in S 380
  formed: N-S in SN1CC1 239, C-H in CF 423

Fc1ccc(N2CC2S)cc1 + Cl -> Fc1ccc(N2C(S)C2Cl)cc1 + [H][H]: ΔH 63 kJ/mol
  broken: C-H in Fc1ccc(N2CC2S)cc1 432, Cl-H in Cl 431
  formed: C-Cl in Fc1ccc(N2C(S)C2Cl)cc1 365, H-H in [H][H] 435

N#CC1CN1CF + Cl -> N#CC1C(Cl)N1CF + [H][H]: ΔH 79 kJ/mol
  broken: C-H in N#CC1CN1CF 450, Cl-H in Cl 431
  formed: C-Cl in N#CC1C(Cl)N1CF 367, H-H in [H][H] 435

N#CC1CN1c1ccccc1 + S -> Sc1ccccc1 + N#CC1CN1: ΔH 11 kJ/mol
  broken: C-N in N#CC1CN1c1ccccc1 400, S-H in S 380
  formed: C-S in Sc1ccccc1 366, N-H in N#CC1CN1 403

N#CCC1CN1C#N + Br -> N#CN1CC1Br + CC#N: ΔH 31 kJ/mol
  broken: C-C in N#CCC1CN1C#N 376, Br-H in Br 365
  formed: C-Br in N#CN1CC1Br 307, C-H in CC#N 403

N#CCC1CN1Cc1ccccc1 + N -> Nc1ccccc1 + CN1CC1CC#N: ΔH 26 kJ/mol
  broken: C-C in N#CCC1CN1Cc1ccccc1 416, N-H in N 449
  formed: C-N in Nc1ccccc1 435, C-H in CN1CC1CC#N 404